Torsional energies, calculated (isolated molecules, the rest relaxed at each angle, atoms numbered as in the SMILES, hydrogens last, machine-learned potential, ±0.004 eV)

C=C[C@@H](C#N)OC#N

C2-C3-O6-C7 angle (degrees): relative energy (eV)
0: 0.080
30: 0.050
60: 0.000
90: 0.024
120: 0.066
150: 0.051
180: 0.044
210: 0.102
240: 0.141
270: 0.088
300: 0.028
330: 0.051

Cc1ccc(C(C)C)[nH]1

C4-C5-C6-C7 angle (degrees): relative energy (eV)
0: 0.001
30: 0.012
60: 0.036
90: 0.015
120: 0.000
150: 0.025
180: 0.048
210: 0.025
240: 0.000
270: 0.015
300: 0.036
330: 0.012

FC(F)(F)c1ccc(-c2ncccn2)cc1

C7-C8-C9-N10 angle (degrees): relative energy (eV)
0: 0.000
30: 0.040
60: 0.177
90: 0.281
120: 0.176
150: 0.040
180: 0.000
210: 0.040
240: 0.176
270: 0.281
300: 0.177
330: 0.040

CBc1ccc(OC)cc1

C5-C6-O7-C8 angle (degrees): relative energy (eV)
0: 0.006
30: 0.059
60: 0.151
90: 0.178
120: 0.155
150: 0.060
180: 0.000
210: 0.060
240: 0.155
270: 0.178
300: 0.151
330: 0.059